## Tautomeric equilibria, computed (isolated molecules, 298.15 K, ±0.5 kcal/mol)

{"tautomer_a": "CS(=O)C1C(=O)NC(=O)C1[N+](=O)[O-]", "tautomer_b": "CS(=O)C1C(O)=NC(O)=C1[N+](=O)[O-]", "delta_h_a_to_b_kcal_per_mol": 16.0, "delta_g_a_to_b_kcal_per_mol": 17.1, "b_at_equilibrium": "<1"}
{"tautomer_a": "CS(=O)C1C(=O)NC(=O)C1[N+](=O)[O-]", "tautomer_b": "CS(=O)C1=C(O)N=C(O)C1=[N+]([O-])O", "delta_h_a_to_b_kcal_per_mol": 22.8, "delta_g_a_to_b_kcal_per_mol": 24.2, "b_at_equilibrium": "<1"}
{"tautomer_a": "CS(=O)C1C(=O)NC(=O)C1[N+](=O)[O-]", "tautomer_b": "CS(=O)C1=C(O)NC(=O)C1=[N+]([O-])O", "delta_h_a_to_b_kcal_per_mol": 11.3, "delta_g_a_to_b_kcal_per_mol": 12.5, "b_at_equilibrium": "<1"}
{"tautomer_a": "CS(=O)C1C(=O)NC(=O)C1[N+](=O)[O-]", "tautomer_b": "CS(=O)C1C(=O)NC(O)=C1[N+](=O)[O-]", "delta_h_a_to_b_kcal_per_mol": 9.6, "delta_g_a_to_b_kcal_per_mol": 10.1, "b_at_equilibrium": "<1"}
{"tautomer_a": "O=Cc1cccc(S)n1", "tautomer_b": "O=Cc1cccc(=S)[nH]1", "delta_h_a_to_b_kcal_per_mol": 1.0, "delta_g_a_to_b_kcal_per_mol": 1.6, "b_at_equilibrium": 7}
{"tautomer_a": "CC(=O)OC1CCC(C=O)CC1", "tautomer_b": "CC(=O)OC1CCC(=CO)CC1", "delta_h_a_to_b_kcal_per_mol": 7.8, "delta_g_a_to_b_kcal_per_mol": 7.9, "b_at_equilibrium": "<1"}
{"tautomer_a": "CC(=O)OC1CCC(C=O)CC1", "tautomer_b": "C=C(O)OC1CCC(C=O)CC1", "delta_h_a_to_b_kcal_per_mol": 27.9, "delta_g_a_to_b_kcal_per_mol": 28.7, "b_at_equilibrium": "<1"}
{"tautomer_a": "CC(=O)OC1CCC(C=O)CC1", "tautomer_b": "C=C(O)OC1CCC(=CO)CC1", "delta_h_a_to_b_kcal_per_mol": 34.4, "delta_g_a_to_b_kcal_per_mol": 35.2, "b_at_equilibrium": "<1"}
{"tautomer_a": "C=Cc1nccc(C(N)=O)n1", "tautomer_b": "C=Cc1nccc(C(=N)O)n1", "delta_h_a_to_b_kcal_per_mol": 11.6, "delta_g_a_to_b_kcal_per_mol": 12.2, "b_at_equilibrium": "<1"}
{"tautomer_a": "ON=Cc1conn1", "tautomer_b": "O=NCc1conn1", "delta_h_a_to_b_kcal_per_mol": 19.8, "delta_g_a_to_b_kcal_per_mol": 18.7, "b_at_equilibrium": "<1"}
{"tautomer_a": "O=CC1CC1C1CCC1", "tautomer_b": "OC=C1CC1C1CCC1", "delta_h_a_to_b_kcal_per_mol": 20.8, "delta_g_a_to_b_kcal_per_mol": 20.7, "b_at_equilibrium": "<1"}
{"tautomer_a": "O=CCC(=O)[SiH3]", "tautomer_b": "O=C([SiH3])C=CO", "delta_h_a_to_b_kcal_per_mol": -4.4, "delta_g_a_to_b_kcal_per_mol": -3.7, "b_at_equilibrium": ">99"}
{"tautomer_a": "O=CCC(=O)[SiH3]", "tautomer_b": "O=CC=C(O)[SiH3]", "delta_h_a_to_b_kcal_per_mol": -6.5, "delta_g_a_to_b_kcal_per_mol": -5.5, "b_at_equilibrium": ">99"}